## Electron affinities of radicals, computed (gas phase, 298.15 K, ±0.5 kcal/mol)

radical: anion, electron affinity (kcal/mol)
[CH2]C(=O)NCC(O)O: [CH2-]C(=O)NCC(O)O, 51.3
CC(=O)[N]CC(O)O: CC(=O)[N-]CC(O)O, 77.4
CC(=O)NCC([O])O: CC(=O)NCC([O-])O, 67.8
CSc1nc([NH])co1: CSc1nc([NH-])co1, 32.1